# Conformers (computed, gas phase, atoms numbered as in the SMILES, hydrogens last, machine-learned potential, ±0.4 kJ/mol)

## OC/C=N\CCO

{"conformer": "1", "shape": "H8-O1-C2-C3 -52°; O1-C2-C3-N4 81°; C3-N4-C5-C6 -107°; N4-C5-C6-O7 63°; C5-C6-O7-H16 -82°; hydrogen bond O1-H···O7 1.97 Å", "relative_energy_kj_per_mol": 0.0}
{"conformer": "2", "shape": "H8-O1-C2-C3 -54°; O1-C2-C3-N4 87°; C3-N4-C5-C6 -105°; N4-C5-C6-O7 73°; C5-C6-O7-H16 -164°; hydrogen bond O1-H···O7 1.91 Å", "relative_energy_kj_per_mol": 2.1}
{"conformer": "3", "shape": "H8-O1-C2-C3 -178°; O1-C2-C3-N4 178°; C3-N4-C5-C6 176°; N4-C5-C6-O7 56°; C5-C6-O7-H16 -51°; hydrogen bond O7-H···N4 2.28 Å", "relative_energy_kj_per_mol": 4.7}
{"conformer": "4", "shape": "H8-O1-C2-C3 63°; O1-C2-C3-N4 53°; C3-N4-C5-C6 151°; N4-C5-C6-O7 57°; C5-C6-O7-H16 -48°; hydrogen bond O7-H···N4 2.27 Å", "relative_energy_kj_per_mol": 11.0}

## Nc1ccc2cccc(C=O)c2c1

{"conformer": "1", "shape": "H14-N1-C2-C3 -30°; C8-C9-C10-O11 179°", "relative_energy_kj_per_mol": 0.0}
{"conformer": "2", "shape": "H14-N1-C2-C3 -28°; C8-C9-C10-O11 1°", "relative_energy_kj_per_mol": 10.4}

## C[S@](=O)[C@@H]1C=CCOO1

{"conformer": "1", "shape": "C1-S2-C4-C5 58°", "relative_energy_kj_per_mol": 0.0}
{"conformer": "2", "shape": "C1-S2-C4-C5 62°", "relative_energy_kj_per_mol": 3.4}
{"conformer": "3", "shape": "C1-S2-C4-C5 -56°", "relative_energy_kj_per_mol": 6.1}
{"conformer": "4", "shape": "C1-S2-C4-C5 154°", "relative_energy_kj_per_mol": 8.3}
{"conformer": "5", "shape": "C1-S2-C4-C5 169°", "relative_energy_kj_per_mol": 9.9}

## NC(=O)[SiH2]CBr

{"conformer": "1", "shape": "H7-N1-C2-O3 169°; N1-C2-Si4-C5 128°; C2-Si4-C5-Br6 -68°", "relative_energy_kj_per_mol": 0.0}
{"conformer": "2", "shape": "H7-N1-C2-O3 0°; N1-C2-Si4-C5 179°; C2-Si4-C5-Br6 180°", "relative_energy_kj_per_mol": 3.3}

## Cc1ncccc1NC[C@H]1C[C@@H]2CCCC[C@@H]2C1

{"conformer": "1", "shape": "C6-C7-N8-C9 -15°; C7-N8-C9-C10 -175°; N8-C9-C10-C11 67°; C11 on C12 axial; C18 on C17 equatorial", "relative_energy_kj_per_mol": 0.0}
{"conformer": "2", "shape": "C6-C7-N8-C9 -22°; C7-N8-C9-C10 -64°; N8-C9-C10-C11 175°; C11 on C12 equatorial; C18 on C17 axial", "relative_energy_kj_per_mol": 0.7}
{"conformer": "3", "shape": "C6-C7-N8-C9 16°; C7-N8-C9-C10 174°; N8-C9-C10-C11 60°; C11 on C12 equatorial; C18 on C17 axial", "relative_energy_kj_per_mol": 0.8}
{"conformer": "4", "shape": "C6-C7-N8-C9 15°; C7-N8-C9-C10 175°; N8-C9-C10-C11 -66°; C11 on C12 equatorial; C18 on C17 axial", "relative_energy_kj_per_mol": 2.7}
{"conformer": "5", "shape": "C6-C7-N8-C9 12°; C7-N8-C9-C10 -86°; N8-C9-C10-C11 -180°; C11 on C12 axial; C18 on C17 equatorial", "relative_energy_kj_per_mol": 3.9}

## Cc1ncccc1NC[C@@H]1C[C@@H]2CCCC[C@@H]2C1

{"conformer": "1", "shape": "C6-C7-N8-C9 29°; C7-N8-C9-C10 83°; N8-C9-C10-C11 -63°; C11 on C12 axial; C18 on C17 equatorial", "relative_energy_kj_per_mol": 0.0}
{"conformer": "2", "shape": "C6-C7-N8-C9 -35°; C7-N8-C9-C10 -100°; N8-C9-C10-C11 -179°; C11 on C12 axial; C18 on C17 equatorial", "relative_energy_kj_per_mol": 1.0}
{"conformer": "3", "shape": "C6-C7-N8-C9 -17°; C7-N8-C9-C10 -174°; N8-C9-C10-C11 180°", "relative_energy_kj_per_mol": 5.2}
{"conformer": "4", "shape": "C6-C7-N8-C9 24°; C7-N8-C9-C10 64°; N8-C9-C10-C11 174°", "relative_energy_kj_per_mol": 5.4}
{"conformer": "5", "shape": "C6-C7-N8-C9 -14°; C7-N8-C9-C10 88°; N8-C9-C10-C11 -177°", "relative_energy_kj_per_mol": 7.8}